Computed heats of reaction (isolated molecules, 298.15 K, machine-learned potential, ±0.8 kcal/mol)

reaction                                                                                                               reaction enthalpy (kcal/mol)
c1cc2c([nH]1)CNCN2 + chlorine, ClCl → Clc1cc2c([nH]1)CNCN2 + hydrogen chloride, Cl                                     -27.3
c1cc2c([nH]1)CNCN2 + chlorine, ClCl → ClC1NCNc2cc[nH]c21 + hydrogen chloride, Cl                                       -34.1
c1cc2c([nH]1)CNCN2 + nitric acid, O[N+](=O)[O-] → O=[N+]([O-])c1c[nH]c2c1NCNC2 + water, O                              -33.8
c1cc2c([nH]1)CNCN2 + nitric acid, O[N+](=O)[O-] → O=[N+]([O-])c1cc2c([nH]1)CNCN2 + water, O                            -32.8
c1cc2c([nH]1)CNCN2 + chlorine, ClCl → ClC1NCc2[nH]ccc2N1 + hydrogen chloride, Cl                                       -37.1
c1cc2c([nH]1)CNCN2 + chlorine, ClCl → Clc1c[nH]c2c1NCNC2 + hydrogen chloride, Cl                                       -28.0
C=C(C)c1cccc(N)c1 + nitric acid, O[N+](=O)[O-] → C=C(C)c1cc(N)cc([N+](=O)[O-])c1 + water, O                            -31.3
C=C(C)c1cccc(N)c1 + water, O → CC(CO)c1cccc(N)c1                                                                       -6.7
C=C(C)c1cccc(N)c1 + chlorine, ClCl → C=C(C)c1cccc(N)c1Cl + hydrogen chloride, Cl                                       -29.1
C=C(C)c1cccc(N)c1 + hydrogen, [H][H] → CC(C)c1cccc(N)c1                                                                -27.1
C=C(C)c1cccc(N)c1 + 1,3-butadiene, C=CC=C → CC1(c2cccc(N)c2)CC=CCC1                                                    -36.5
C=C(C)c1cccc(N)c1 + water, O → CC(C)(O)c1cccc(N)c1                                                                     -10.8
C=C(C)c1cccc(N)c1 + nitric acid, O[N+](=O)[O-] → C=C(C)c1ccc([N+](=O)[O-])c(N)c1 + water, O                            -32.7
C=C(C)c1cccc(N)c1 + hydrogen bromide, Br → CC(CBr)c1cccc(N)c1                                                          -14.2
CSCC(O)=Cc1ccc([N+](=O)[O-])cc1 + 1,3-butadiene, C=CC=C → CSCC1(O)CC=CCC1c1ccc([N+](=O)[O-])cc1                        -32.9
CSCC(O)=Cc1ccc([N+](=O)[O-])cc1 + nitric acid, O[N+](=O)[O-] → CSCC(O)=Cc1ccc([N+](=O)[O-])cc1[N+](=O)[O-] + water, O  -24.9
CSCC(O)=Cc1ccc([N+](=O)[O-])cc1 + 3 hydrogen, [H][H] → CSCC(O)=Cc1ccc(N)cc1 + 2 water, O                               -108.0
CSCC(O)=Cc1ccc([N+](=O)[O-])cc1 + bromine, BrBr → CSCC(O)(Br)C(Br)c1ccc([N+](=O)[O-])cc1                               -20.1
CSCC(O)=Cc1ccc([N+](=O)[O-])cc1 + chlorine, ClCl → CSC(Cl)C(O)=Cc1ccc([N+](=O)[O-])cc1 + hydrogen chloride, Cl         -25.4
CSCC(O)=Cc1ccc([N+](=O)[O-])cc1 + chlorine, ClCl → CSCC(O)=Cc1ccc([N+](=O)[O-])c(Cl)c1 + hydrogen chloride, Cl         -22.4
CSCC(O)=Cc1ccc([N+](=O)[O-])cc1 + hydrogen bromide, Br → CSCC(O)C(Br)c1ccc([N+](=O)[O-])cc1                            -7.5
CSCC(O)=Cc1ccc([N+](=O)[O-])cc1 + water, O → CSCC(O)C(O)c1ccc([N+](=O)[O-])cc1                                         -3.4
CC(=O)OCC(N)(C#N)Oc1ccccc1 + chlorine, ClCl → N#CC(N)(COC(=O)CCl)Oc1ccccc1 + hydrogen chloride, Cl                     -23.1
CC(=O)OCC(N)(C#N)Oc1ccccc1 + nitric acid, O[N+](=O)[O-] → CC(=O)OCC(N)(C#N)Oc1cccc([N+](=O)[O-])c1 + water, O          -29.7
CC(=O)OCC(N)(C#N)Oc1ccccc1 + water, O → acetic acid, CC(=O)O + N#CC(N)(CO)Oc1ccccc1                                    0.8
CC(=O)OCC(N)(C#N)Oc1ccccc1 + chlorine, ClCl → CC(=O)OC(Cl)C(N)(C#N)Oc1ccccc1 + hydrogen chloride, Cl                   -26.3
CC(=O)OCC(N)(C#N)Oc1ccccc1 + chlorine, ClCl → CC(=O)OCC(N)(C#N)Oc1cccc(Cl)c1 + hydrogen chloride, Cl                   -27.6
CC(=O)OCC(N)(C#N)Oc1ccccc1 + methane, C → hydrogen cyanide, C#N + CC(=O)OCC(C)(N)Oc1ccccc1                             2.8
CC(=O)OCC(N)(C#N)Oc1ccccc1 + methane, C → ethyl acetate, CCOC(C)=O + N#CC(N)Oc1ccccc1                                  4.7
CC(=O)OCC(N)(C#N)Oc1ccccc1 + water, O → CC(=O)OCC(N)(Oc1ccccc1)C(N)=O                                                  -22.9
COC(=O)C(O)(C#N)Cc1ccc(F)cc1 + methane, C → CC(O)(C#N)Cc1ccc(F)cc1 + methyl formate, COC=O                             4.3
COC(=O)C(O)(C#N)Cc1ccc(F)cc1 + nitric acid, O[N+](=O)[O-] → COC(=O)C(O)(C#N)Cc1ccc(F)c([N+](=O)[O-])c1 + water, O      -23.2
COC(=O)C(O)(C#N)Cc1ccc(F)cc1 + nitric acid, O[N+](=O)[O-] → COC(=O)C(O)(C#N)Cc1ccc(F)cc1[N+](=O)[O-] + water, O        -26.5
COC(=O)C(O)(C#N)Cc1ccc(F)cc1 + chlorine, ClCl → COC(=O)C(O)(C#N)Cc1ccc(F)cc1Cl + hydrogen chloride, Cl                 -28.1
COC(=O)C(O)(C#N)Cc1ccc(F)cc1 + chlorine, ClCl → COC(=O)C(O)(C#N)Cc1ccc(F)c(Cl)c1 + hydrogen chloride, Cl               -26.8
COC(=O)C(O)(C#N)Cc1ccc(F)cc1 → COC(=O)C(C#N)=Cc1ccc(F)cc1 + water, O                                                   3.7
COC(=O)C(O)(C#N)Cc1ccc(F)cc1 + methane, C → hydrogen cyanide, C#N + COC(=O)C(C)(O)Cc1ccc(F)cc1                         1.0
COC(=O)C(O)(C#N)Cc1ccc(F)cc1 + chlorine, ClCl → COC(=O)C(O)(C#N)C(Cl)c1ccc(F)cc1 + hydrogen chloride, Cl               -26.1
N#Cc1ccc(Cl)c(F)c1 + chlorine, ClCl → N#Cc1cc(F)c(Cl)c(Cl)c1 + hydrogen chloride, Cl                                   -25.7
N#Cc1ccc(Cl)c(F)c1 + water, O → NC(=O)c1ccc(Cl)c(F)c1                                                                  -18.7
N#Cc1ccc(Cl)c(F)c1 + chlorine, ClCl → N#Cc1cc(F)c(Cl)cc1Cl + hydrogen chloride, Cl                                     -25.9
N#Cc1ccc(Cl)c(F)c1 + nitric acid, O[N+](=O)[O-] → N#Cc1ccc(Cl)c(F)c1[N+](=O)[O-] + water, O                            -16.2
N#Cc1ccc(Cl)c(F)c1 + methane, C → hydrogen cyanide, C#N + Cc1ccc(Cl)c(F)c1                                             6.8
N#Cc1ccc(Cl)c(F)c1 + nitric acid, O[N+](=O)[O-] → N#Cc1cc(F)c(Cl)cc1[N+](=O)[O-] + water, O                            -21.7